**Conformers (calculated, isolated molecules, atoms numbered as in the SMILES, hydrogens last, machine-learned potential, ±0.004 eV)**

**CC(C)[C@](C)(CO)[N@@]1[C@H]2N[C@@H](CC(=O)c3nnn[nH]3)O[C@]21C(N)=O**

conformer,shape,ΔE (eV)
1,C1-C2-C4-C5 -52°; C2-C4-C6-O7 -48°; C4-C6-O7-H37 -59°; C2-C4-N8-C9 78°; N10-C11-C12-C13 -177°; hydrogen bond O7-H···N10 1.89 Å,0.000
2,C1-C2-C4-C5 -42°; C2-C4-C6-O7 -58°; C4-C6-O7-H37 -66°; C2-C4-N8-C9 99°; N10-C11-C12-C13 -98°; hydrogen bond O7-H···N10 1.86 Å; hydrogen bond N10-H···N16 2.22 Å,0.003
3,C1-C2-C4-C5 176°; C2-C4-C6-O7 167°; C4-C6-O7-H37 68°; C2-C4-N8-C9 143°; N10-C11-C12-C13 166°; hydrogen bond O7-H···N10 1.89 Å,0.056
4,C1-C2-C4-C5 -179°; C2-C4-C6-O7 168°; C4-C6-O7-H37 38°; C2-C4-N8-C9 99°; N10-C11-C12-C13 -37°; hydrogen bond O7-H···O20 1.84 Å; hydrogen bond N19-H···O7 1.77 Å,0.074
5,C1-C2-C4-C5 -159°; C2-C4-C6-O7 -60°; C4-C6-O7-H37 83°; C2-C4-N8-C9 85°; N10-C11-C12-C13 -70°; hydrogen bond N10-H···O7 1.96 Å,0.093

**CN(C)c1cc(O)oc1-c1ccccc1**

conformer,shape,ΔE (eV)
1,C1-N2-C4-C5 -17°; C5-C6-O7-H23 178°; O8-C9-C10-C11 -16°,0.000
2,C1-N2-C4-C5 -109°; C5-C6-O7-H23 0°; O8-C9-C10-C11 14°,0.043
3,C1-N2-C4-C5 -63°; C5-C6-O7-H23 1°; O8-C9-C10-C11 -42°,0.180

**C[C@H](C=O)CC1CC1**

conformer,shape,ΔE (eV)
1,C1-C2-C3-O4 -117°; C1-C2-C5-C6 -169°; C2-C5-C6-C7 81°,0.000
2,C1-C2-C3-O4 0°; C1-C2-C5-C6 61°; C2-C5-C6-C7 86°,0.009
3,C1-C2-C3-O4 -124°; C1-C2-C5-C6 -65°; C2-C5-C6-C7 -79°,0.012
4,C1-C2-C3-O4 -2°; C1-C2-C5-C6 -65°; C2-C5-C6-C7 91°,0.013
5,C1-C2-C3-O4 -106°; C1-C2-C5-C6 -161°; C2-C5-C6-C7 -157°,0.024